Calculated conformers (isolated molecules, atoms numbered as in the SMILES, hydrogens last, machine-learned potential, ±0.4 kJ/mol)

Cc1ccc(CSSCC#N)cc1:

conformer: shape, ΔE (kJ/mol)
1: C4-C5-C6-S7 71°; C5-C6-S7-S8 57°; C6-S7-S8-C9 -86°; S7-S8-C9-C10 -54°, 0.00
2: C4-C5-C6-S7 77°; C5-C6-S7-S8 59°; C6-S7-S8-C9 -89°; S7-S8-C9-C10 162°, 1.63
3: C4-C5-C6-S7 -78°; C5-C6-S7-S8 -58°; C6-S7-S8-C9 89°; S7-S8-C9-C10 -160°, 1.81
4: C4-C5-C6-S7 -70°; C5-C6-S7-S8 -51°; C6-S7-S8-C9 -88°; S7-S8-C9-C10 71°, 2.73
5: C4-C5-C6-S7 93°; C5-C6-S7-S8 -166°; C6-S7-S8-C9 94°; S7-S8-C9-C10 -59°, 4.20

CC(=O)C[C@H](O)/C=C\C(=O)C1CCC1:

1: C1-C2-C4-C5 -165°; C2-C4-C5-O6 -64°; C4-C5-O6-H21 62°; C4-C5-C7-C8 -81°; C7-C8-C9-O10 14°; hydrogen bond O6-H···O3 2.06 Å, 0.00
2: C1-C2-C4-C5 -167°; C2-C4-C5-O6 -64°; C4-C5-O6-H21 62°; C4-C5-C7-C8 -80°; C7-C8-C9-O10 13°; hydrogen bond O6-H···O3 2.06 Å, 0.18
3: C1-C2-C4-C5 168°; C2-C4-C5-O6 61°; C4-C5-O6-H21 -57°; C4-C5-C7-C8 -82°; C7-C8-C9-O10 13°; hydrogen bond O6-H···O3 2.06 Å, 3.45
4: C1-C2-C4-C5 -179°; C2-C4-C5-O6 -174°; C4-C5-O6-H21 169°; C4-C5-C7-C8 -171°; C7-C8-C9-O10 -22°; hydrogen bond O6-H···O10 1.95 Å, 7.06
5: C1-C2-C4-C5 170°; C2-C4-C5-O6 61°; C4-C5-O6-H21 -58°; C4-C5-C7-C8 -84°; C7-C8-C9-O10 17°; hydrogen bond O6-H···O3 2.07 Å, 9.22

O=[N+]([O-])N1CC[C@H](Cc2ccccc2)C1:

1: O1-N2-N4-C5 17°; C6-C7-C8-C9 63°; C7-C8-C9-C10 -99°, 0.00
2: O1-N2-N4-C5 -22°; C6-C7-C8-C9 -178°; C7-C8-C9-C10 99°, 0.38
3: O1-N2-N4-C5 -165°; C6-C7-C8-C9 179°; C7-C8-C9-C10 97°, 0.52
4: O1-N2-N4-C5 -16°; C6-C7-C8-C9 61°; C7-C8-C9-C10 -109°, 1.32
5: O1-N2-N4-C5 159°; C6-C7-C8-C9 -56°; C7-C8-C9-C10 -89°, 2.56

CC(=O)Nc1cccc2cc(CN)[nH]c12:

1: C1-C2-N4-C5 175°; C2-N4-C5-C6 -148°; C10-C11-C12-N13 138°; C11-C12-N13-H26 -66°; hydrogen bond N14-H···O3 1.96 Å, 0.00
2: C1-C2-N4-C5 -176°; C2-N4-C5-C6 154°; C10-C11-C12-N13 -16°; C11-C12-N13-H26 -64°; hydrogen bond N14-H···O3 1.88 Å, 4.32
3: C1-C2-N4-C5 -4°; C2-N4-C5-C6 -100°; C10-C11-C12-N13 145°; C11-C12-N13-H26 169°, 11.74
4: C1-C2-N4-C5 174°; C2-N4-C5-C6 -18°; C10-C11-C12-N13 139°; C11-C12-N13-H26 172°, 15.41

O=C(O[C@H]1CS1)c1cccc2ccccc12:

1: O1-C2-O3-C4 -1°; C2-O3-C4-C5 -163°; O1-C2-C7-C8 176°, 0.00
2: O1-C2-O3-C4 -5°; C2-O3-C4-C5 -168°; O1-C2-C7-C8 -36°, 3.66
3: O1-C2-O3-C4 2°; C2-O3-C4-C5 82°; O1-C2-C7-C8 -160°, 4.40
4: O1-C2-O3-C4 -2°; C2-O3-C4-C5 91°; O1-C2-C7-C8 165°, 4.71

C#CCC[C@H](C=O)c1ccc(F)cc1:

1: C2-C3-C4-C5 58°; C3-C4-C5-C6 -177°; C4-C5-C6-O7 -5°; C4-C5-C8-C9 -109°, 0.00
2: C2-C3-C4-C5 -59°; C3-C4-C5-C6 -67°; C4-C5-C6-O7 -10°; C4-C5-C8-C9 -112°, 2.17
3: C2-C3-C4-C5 60°; C3-C4-C5-C6 -171°; C4-C5-C6-O7 -119°; C4-C5-C8-C9 68°, 6.19
4: C2-C3-C4-C5 179°; C3-C4-C5-C6 -176°; C4-C5-C6-O7 -6°; C4-C5-C8-C9 -116°, 6.28
5: C2-C3-C4-C5 -178°; C3-C4-C5-C6 -69°; C4-C5-C6-O7 -11°; C4-C5-C8-C9 -114°, 7.31